**Effects of one substituent (calculated, isolated molecules, 298.15 K, machine-learned potential, ±0.5 kcal/mol)**

Bond dissociation enthalpy:

{"substituent": "mercapto", "molecule": "COC(S)NC(=O)c1ccccc1", "product": "COC(S)[N]C(=O)c1ccccc1 + [H]", "bond_dissociation_enthalpy_kcal_per_mol": 104.4}
{"substituent": "dimethylamino", "molecule": "COC(NC(=O)c1ccccc1)N(C)C", "product": "COC([N]C(=O)c1ccccc1)N(C)C + [H]", "bond_dissociation_enthalpy_kcal_per_mol": 106.1}
{"substituent": "tert-butyl", "molecule": "COC(NC(=O)c1ccccc1)C(C)(C)C", "product": "COC([N]C(=O)c1ccccc1)C(C)(C)C + [H]", "bond_dissociation_enthalpy_kcal_per_mol": 106.7}
{"substituent": "chloro", "molecule": "COC(Cl)NC(=O)c1ccccc1", "product": "COC(Cl)[N]C(=O)c1ccccc1 + [H]", "bond_dissociation_enthalpy_kcal_per_mol": 107.1}
{"substituent": "carbamoyl", "molecule": "COC(NC(=O)c1ccccc1)C(N)=O", "product": "COC([N]C(=O)c1ccccc1)C(N)=O + [H]", "bond_dissociation_enthalpy_kcal_per_mol": 107.9}
{"substituent": "ethynyl", "molecule": "C#CC(NC(=O)c1ccccc1)OC", "product": "C#CC([N]C(=O)c1ccccc1)OC + [H]", "bond_dissociation_enthalpy_kcal_per_mol": 108.2}
{"substituent": "formyl", "molecule": "COC(C=O)NC(=O)c1ccccc1", "product": "COC(C=O)[N]C(=O)c1ccccc1 + [H]", "bond_dissociation_enthalpy_kcal_per_mol": 108.2}
{"substituent": "cyano", "molecule": "COC(C#N)NC(=O)c1ccccc1", "product": "COC(C#N)[N]C(=O)c1ccccc1 + [H]", "bond_dissociation_enthalpy_kcal_per_mol": 108.7}
{"substituent": "hydroxymethyl", "molecule": "COC(CO)NC(=O)c1ccccc1", "product": "COC(CO)[N]C(=O)c1ccccc1 + [H]", "bond_dissociation_enthalpy_kcal_per_mol": 108.8}
{"substituent": "nitro", "molecule": "COC(NC(=O)c1ccccc1)[N+](=O)[O-]", "product": "COC([N]C(=O)c1ccccc1)[N+](=O)[O-] + [H]", "bond_dissociation_enthalpy_kcal_per_mol": 109.0}
{"substituent": "acetamido", "molecule": "COC(NC(C)=O)NC(=O)c1ccccc1", "product": "COC([N]C(=O)c1ccccc1)NC(C)=O + [H]", "bond_dissociation_enthalpy_kcal_per_mol": 110.8}
{"substituent": "fluoro", "molecule": "COC(F)NC(=O)c1ccccc1", "product": "COC(F)[N]C(=O)c1ccccc1 + [H]", "bond_dissociation_enthalpy_kcal_per_mol": 111.2}

Proton affinity:

{"substituent": "cyano", "molecule": "N#Cc1ccnc(F)c1", "product": "N#Cc1cc[nH+]c(F)c1", "proton_affinity_kcal_per_mol": 199.8}
{"substituent": "methylsulfonyl", "molecule": "CS(=O)(=O)c1ccnc(F)c1", "product": "CS(=O)(=O)c1cc[nH+]c(F)c1", "proton_affinity_kcal_per_mol": 203.9}
{"substituent": "chloro", "molecule": "Fc1cc(Cl)ccn1", "product": "Fc1cc(Cl)cc[nH+]1", "proton_affinity_kcal_per_mol": 208.5}
{"substituent": "bromo", "molecule": "Fc1cc(Br)ccn1", "product": "Fc1cc(Br)cc[nH+]1", "proton_affinity_kcal_per_mol": 208.9}
{"substituent": "carbamoyl", "molecule": "NC(=O)c1ccnc(F)c1", "product": "NC(=O)c1cc[nH+]c(F)c1", "proton_affinity_kcal_per_mol": 209.2}
{"substituent": "methoxycarbonyl", "molecule": "COC(=O)c1ccnc(F)c1", "product": "COC(=O)c1cc[nH+]c(F)c1", "proton_affinity_kcal_per_mol": 210.3}
{"substituent": "H", "molecule": "Fc1ccccn1 (2-fluoropyridine)", "product": "Fc1cccc[nH+]1", "proton_affinity_kcal_per_mol": 211.3}
{"substituent": "ethynyl", "molecule": "C#Cc1ccnc(F)c1", "product": "C#Cc1cc[nH+]c(F)c1", "proton_affinity_kcal_per_mol": 211.7}
{"substituent": "mercapto", "molecule": "Fc1cc(S)ccn1", "product": "Fc1cc(S)cc[nH+]1", "proton_affinity_kcal_per_mol": 214.6}
{"substituent": "acetoxy", "molecule": "CC(=O)Oc1ccnc(F)c1", "product": "CC(=O)Oc1cc[nH+]c(F)c1", "proton_affinity_kcal_per_mol": 215.5}
{"substituent": "vinyl", "molecule": "C=Cc1ccnc(F)c1", "product": "C=Cc1cc[nH+]c(F)c1", "proton_affinity_kcal_per_mol": 216.1}
{"substituent": "hydroxymethyl", "molecule": "OCc1ccnc(F)c1", "product": "OCc1cc[nH+]c(F)c1", "proton_affinity_kcal_per_mol": 217.0}